Conformers (computed, gas phase, atoms numbered as in the SMILES, hydrogens last, ±0.4 kJ/mol):

**C[P@@](CF)C[C@H]1OCCC[C@@H]1OC[C@H]1CCCOC1**

conformer: shape | ΔE (kJ/mol)
1: C1-P2-C3-F4 178°; C1-P2-C5-C6 103°; P2-C5-C6-O7 170°; C10-C11-O12-C13 81°; C11-O12-C13-C14 110°; C5 on C6 axial; O12 on C11 axial; C13 on C14 equatorial | 0.00
2: C1-P2-C3-F4 51°; C1-P2-C5-C6 176°; P2-C5-C6-O7 62°; C10-C11-O12-C13 156°; C11-O12-C13-C14 -85° | 1.90
3: C1-P2-C3-F4 51°; C1-P2-C5-C6 -171°; P2-C5-C6-O7 170°; C10-C11-O12-C13 77°; C11-O12-C13-C14 80° | 11.00
4: C1-P2-C3-F4 -69°; C1-P2-C5-C6 102°; P2-C5-C6-O7 172°; C10-C11-O12-C13 166°; C11-O12-C13-C14 -174° | 13.73
5: C1-P2-C3-F4 51°; C1-P2-C5-C6 78°; P2-C5-C6-O7 68°; C10-C11-O12-C13 170°; C11-O12-C13-C14 -171° | 16.39

**C=CCC(=O)NCB(O)O**

1: C1-C2-C3-C4 126°; C2-C3-C4-O5 57°; C3-C4-N6-C7 -174°; C4-N6-C7-B8 -64°; N6-C7-B8-O9 47°; hydrogen bond O9-H···O5 1.78 Å | 0.00
2: C1-C2-C3-C4 113°; C2-C3-C4-O5 -76°; C3-C4-N6-C7 176°; C4-N6-C7-B8 63°; N6-C7-B8-O9 -46°; hydrogen bond O9-H···O5 1.78 Å | 4.23
3: C1-C2-C3-C4 -112°; C2-C3-C4-O5 88°; C3-C4-N6-C7 -176°; C4-N6-C7-B8 -63°; N6-C7-B8-O9 47°; hydrogen bond O9-H···O5 1.78 Å | 4.46
4: C1-C2-C3-C4 127°; C2-C3-C4-O5 57°; C3-C4-N6-C7 179°; C4-N6-C7-B8 -177°; N6-C7-B8-O9 -179° | 25.87
5: C1-C2-C3-C4 107°; C2-C3-C4-O5 -106°; C3-C4-N6-C7 177°; C4-N6-C7-B8 64°; N6-C7-B8-O9 -159° | 29.28

**CB(C)CO**

1: C1-B2-C4-O5 -1°; B2-C4-O5-H14 -180° | 0.00
2: C1-B2-C4-O5 178°; B2-C4-O5-H14 20° | 3.46
3: C1-B2-C4-O5 0°; B2-C4-O5-H14 -180° | 3.59